Enthalpies of homolysis of COCC([SiH3])C#N, computed (isolated molecules, 298.15 K, from a machine-learned potential, ±0.4 kcal/mol)

| bond | radicals formed | enthalpy of homolysis (kcal/mol) |
| --- | --- | --- |
| C-C | COC[CH][SiH3] + [C]#N | 116.7 |
| C-H | [CH2]OCC([SiH3])C#N + [H] | 97.4 |
| C-H | CO[CH]C([SiH3])C#N + [H] | 95.1 |
| Si-H | COCC([SiH2])C#N + [H] | 92.8 |
| C-H | COC[C]([SiH3])C#N + [H] | 89.6 |
| C-O | [CH3] + N#CC([SiH3])C[O] | 85.2 |
| C-O | C[O] + [CH2]C([SiH3])C#N | 85.1 |
| C-Si | COC[CH]C#N + [SiH3] | 79.1 |
| C-C | [CH2]OC + N#C[CH][SiH3] | 77.3 |